## Computed reaction energies (isolated molecules, 298.15 K, ±0.6 kcal/mol)

reaction: type | reaction enthalpy (kcal/mol) | ΔG (kcal/mol)
C=C(O)COC(F)(F)F + Cl → CC(O)(Cl)COC(F)(F)F: addition of hydrogen chloride to the C=C bond | -17.5 | -6.3
C=C(O)COC(F)(F)F + O → OCC(O)COC(F)(F)F: addition of water to the C=C bond | -6.9 | 4.3